# Enthalpies of isomers, calculated (isolated molecules, 298.15 K)

## C9H17N (±0.8 kJ/mol)

{"isomer": "C1CCC[C@@H]2NC[C@H]2CC1", "relative_enthalpy_kj_per_mol": 1.6}
{"isomer": "C1CCC[C@@H]2NC[C@@H]2CC1", "relative_enthalpy_kj_per_mol": 0.0}

## C6H14N2O (±1.7 kJ/mol)

{"isomer": "CC(C)(C)/C(CN)=N/O", "relative_enthalpy_kj_per_mol": 197.1}
{"isomer": "CC[C@@H](N)CNC(C)=O", "relative_enthalpy_kj_per_mol": 0.7}
{"isomer": "C[C@@H](CCCN)C(N)=O", "relative_enthalpy_kj_per_mol": 0.0}

## C14H15N3 (±3 kJ/mol)

{"isomer": "C(=N\\c1cccc2cnncc12)/C1CCCC1", "relative_enthalpy_kj_per_mol": 120.7}
{"isomer": "c1cc(/N=N/C2CCCC2)c2cnccc2c1", "relative_enthalpy_kj_per_mol": 108.9}
{"isomer": "Nc1ccc([C@@H]2N[C@H]2c2ccc(N)cc2)cc1", "relative_enthalpy_kj_per_mol": 62.5}
{"isomer": "c1c[nH]c(CCCc2cccc3c[nH]nc23)c1", "relative_enthalpy_kj_per_mol": 37.2}
{"isomer": "c1cncc(CN[C@@H]2CCc3ncccc32)c1", "relative_enthalpy_kj_per_mol": 34.1}
{"isomer": "Nc1ccc(-c2nccc(C3CCC3)n2)cc1", "relative_enthalpy_kj_per_mol": 33.0}
{"isomer": "C(=N\\C1CCCC1)/c1ncnc2ccccc12", "relative_enthalpy_kj_per_mol": 24.9}
{"isomer": "C(=N\\c1cnc[nH]1)/c1ccc2c(c1)CCCC2", "relative_enthalpy_kj_per_mol": 0.0}